Electron affinities of radicals (calculated, gas phase, 298.15 K, from a machine-learned potential, ±2 kJ/mol):

radical,anion,electron affinity (kJ/mol)
CN(C)[C]1CC(CN)OC1=O,CN(C)[C-]1CC(CN)OC1=O,117
CN(C)C1CC(C[NH])OC1=O,CN(C)C1CC(C[NH-])OC1=O,130
CN(C)C1C[C](CO)C(=O)O1,CN(C)C1C[C-](CO)C(=O)O1,195
CN(C)C1CC(C[O])C(=O)O1,CN(C)C1CC(C[O-])C(=O)O1,238